Bond dissociation enthalpy by substituent (calculated, gas phase, 298.15 K, ±0.6 kcal/mol)

substituent	molecule	product	bond dissociation enthalpy (kcal/mol)
vinyl	C=Cc1ccc2nc(C=C)[nH]c2c1	C=Cc1[c]cc2nc(C=C)[nH]c2c1 + [H]	112.3
aminomethyl	C=Cc1ccc2nc(CN)[nH]c2c1	C=Cc1[c]cc2nc(CN)[nH]c2c1 + [H]	112.4
isopropyl	C=Cc1ccc2nc(C(C)C)[nH]c2c1	C=Cc1[c]cc2nc(C(C)C)[nH]c2c1 + [H]	112.4
dimethylamino	C=Cc1ccc2nc(N(C)C)[nH]c2c1	C=Cc1[c]cc2nc(N(C)C)[nH]c2c1 + [H]	112.4
methyl	C=Cc1ccc2nc(C)[nH]c2c1	C=Cc1[c]cc2nc(C)[nH]c2c1 + [H]	112.4
phenyl	C=Cc1ccc2nc(-c3ccccc3)[nH]c2c1	C=Cc1[c]cc2nc(-c3ccccc3)[nH]c2c1 + [H]	112.4
acetoxy	C=Cc1ccc2nc(OC(C)=O)[nH]c2c1	C=Cc1[c]cc2nc(OC(C)=O)[nH]c2c1 + [H]	112.5
hydroxymethyl	C=Cc1ccc2nc(CO)[nH]c2c1	C=Cc1[c]cc2nc(CO)[nH]c2c1 + [H]	112.5
methylthio	C=Cc1ccc2nc(SC)[nH]c2c1	C=Cc1[c]cc2nc(SC)[nH]c2c1 + [H]	112.5
methoxycarbonyl	C=Cc1ccc2nc(C(=O)OC)[nH]c2c1	C=Cc1[c]cc2nc(C(=O)OC)[nH]c2c1 + [H]	112.5
carbamoyl	C=Cc1ccc2nc(C(N)=O)[nH]c2c1	C=Cc1[c]cc2nc(C(N)=O)[nH]c2c1 + [H]	112.5
acetyl	C=Cc1ccc2nc(C(C)=O)[nH]c2c1	C=Cc1[c]cc2nc(C(C)=O)[nH]c2c1 + [H]	112.5
fluoro	C=Cc1ccc2nc(F)[nH]c2c1	C=Cc1[c]cc2nc(F)[nH]c2c1 + [H]	112.6
bromo	C=Cc1ccc2nc(Br)[nH]c2c1	C=Cc1[c]cc2nc(Br)[nH]c2c1 + [H]	112.6
ethyl	C=Cc1ccc2nc(CC)[nH]c2c1	C=Cc1[c]cc2nc(CC)[nH]c2c1 + [H]	112.6
methylsulfonyl	C=Cc1ccc2nc(S(C)(=O)=O)[nH]c2c1	C=Cc1[c]cc2nc(S(C)(=O)=O)[nH]c2c1 + [H]	112.6
trifluoromethyl	C=Cc1ccc2nc(C(F)(F)F)[nH]c2c1	C=Cc1[c]cc2nc(C(F)(F)F)[nH]c2c1 + [H]	112.6
cyano	C=Cc1ccc2nc(C#N)[nH]c2c1	C=Cc1[c]cc2nc(C#N)[nH]c2c1 + [H]	112.7
nitro	C=Cc1ccc2nc([N+](=O)[O-])[nH]c2c1	C=Cc1[c]cc2nc([N+](=O)[O-])[nH]c2c1 + [H]	112.7
cyclopropyl	C=Cc1ccc2nc(C3CC3)[nH]c2c1	C=Cc1[c]cc2nc(C3CC3)[nH]c2c1 + [H]	113.2

substituent	molecule	product	bond dissociation enthalpy (kcal/mol)
methyl	CCC(=O)Nc1cccc(CC)c1	CCC([NH])=O + CCc1c[c]ccc1	109.6
H	CCc1cccc(NC(C)=O)c1	CCc1c[c]ccc1 + CC([NH])=O	109.6
ethyl	CCCC(=O)Nc1cccc(CC)c1	CCCC([NH])=O + CCc1c[c]ccc1	110.1
cyclopropyl	CCc1cccc(NC(=O)CC2CC2)c1	CCc1c[c]ccc1 + [NH]C(=O)CC1CC1	111.0
trifluoromethyl	CCc1cccc(NC(=O)CC(F)(F)F)c1	CCc1c[c]ccc1 + [NH]C(=O)CC(F)(F)F	111.6
phenyl	CCc1cccc(NC(=O)Cc2ccccc2)c1	CCc1c[c]ccc1 + [NH]C(=O)Cc1ccccc1	111.7
vinyl	C=CCC(=O)Nc1cccc(CC)c1	C=CCC([NH])=O + CCc1c[c]ccc1	111.9
aminomethyl	CCc1cccc(NC(=O)CCN)c1	CCc1c[c]ccc1 + [NH]C(=O)CCN	111.9
mercapto	CCc1cccc(NC(=O)CS)c1	CCc1c[c]ccc1 + [NH]C(=O)CS	112.1
amino	CCc1cccc(NC(=O)CN)c1	CCc1c[c]ccc1 + [NH]C(=O)CN	112.4
bromo	CCc1cccc(NC(=O)CBr)c1	CCc1c[c]ccc1 + [NH]C(=O)CBr	112.5
acetamido	CCc1cccc(NC(=O)CNC(C)=O)c1	CCc1c[c]ccc1 + CC(=O)NCC([NH])=O	112.8
carbamoyl	CCc1cccc(NC(=O)CC(N)=O)c1	CCc1c[c]ccc1 + [NH]C(=O)CC(N)=O	112.8
carboxy	CCc1cccc(NC(=O)CC(=O)O)c1	CCc1c[c]ccc1 + [NH]C(=O)CC(=O)O	112.9
ethynyl	C#CCC(=O)Nc1cccc(CC)c1	C#CCC([NH])=O + CCc1c[c]ccc1	113.1
chloro	CCc1cccc(NC(=O)CCl)c1	CCc1c[c]ccc1 + [NH]C(=O)CCl	113.3
cyano	CCc1cccc(NC(=O)CC#N)c1	CCc1c[c]ccc1 + N#CCC([NH])=O	113.4
methoxy	CCc1cccc(NC(=O)COC)c1	CCc1c[c]ccc1 + COCC([NH])=O	114.1
fluoro	CCc1cccc(NC(=O)CF)c1	CCc1c[c]ccc1 + [NH]C(=O)CF	114.5
dimethylamino	CCc1cccc(NC(=O)CN(C)C)c1	CCc1c[c]ccc1 + CN(C)CC([NH])=O	114.7